# Deprotonation enthalpies (calculated, isolated molecules, 298.15 K, machine-learned potential, ±0.4 kcal/mol)

## [N-]=[N+]=NC(=O)CCF

| ion formed | atom | deprotonation enthalpy (kcal/mol) |
| --- | --- | --- |
| [N-]=[N+]=NC(=O)[CH-]CF | C | 346.3 |

## [N-]=[N+]=NC(=O)CF

| ion formed | atom | deprotonation enthalpy (kcal/mol) |
| --- | --- | --- |
| [N-]=[N+]=NC(=O)[CH-]F | C | 353.3 |

## [N-]=[N+]=NC(=O)CN

| ion formed | atom | deprotonation enthalpy (kcal/mol) |
| --- | --- | --- |
| [N-]=[N+]=NC(=O)[CH-]N | C | 355.9 |
| [N-]=[N+]=NC(=O)C[NH-] | N | 380.5 |

## [N-]=[N+]=NC(=O)CO

| ion formed | atom | deprotonation enthalpy (kcal/mol) |
| --- | --- | --- |
| [N-]=[N+]=NC(=O)[CH-]O | C | 353.7 |
| [N-]=[N+]=NC(=O)C[O-] | O | 362.6 |

## [N-]=[N+]=NC(=O)C[SiH3]

| ion formed | atom | deprotonation enthalpy (kcal/mol) |
| --- | --- | --- |
| [N-]=[N+]=NC(=O)[CH-][SiH3] | C | 344.2 |

## C#CCC(=O)NC

| ion formed | atom | deprotonation enthalpy (kcal/mol) |
| --- | --- | --- |
| C#C[CH-]C(=O)NC | C | 357.2 |
| C#CCC(=O)[N-]C | N | 358.6 |
| [C-]#CCC(=O)NC | C | 367.5 |